Computed enthalpies of homolysis (gas phase, 298.15 K, some bonds left out, ±0.02 eV):

CC(=O)NNCC(=O)O:

| bond | radicals formed | enthalpy of homolysis (eV) |
| --- | --- | --- |
| C-N | CC(=O)N[NH] + [CH2]C(=O)O | 2.760 |
| N-N | CC([NH])=O + [NH]CC(=O)O | 3.244 |
| C-N | C[C]=O + [NH]NCC(=O)O | 3.424 |
| N-H | CC(=O)N[N]CC(=O)O + [H] | 3.638 |
| C-H | CC(=O)NN[CH]C(=O)O + [H] | 3.726 |
| N-H | CC(=O)[N]NCC(=O)O + [H] | 3.734 |
| C-C | [CH2]NNC(C)=O + O=[C]O | 3.848 |
| C-C | [CH3] + O=[C]NNCC(=O)O | 3.884 |
| C-H | [CH2]C(=O)NNCC(=O)O + [H] | 4.279 |
| C-O | CC(=O)NNC[C]=O + [OH] | 4.755 |
| O-H | CC(=O)NNCC([O])=O + [H] | 4.794 |

CC(=O)ONCC(=O)O:

| bond | radicals formed | enthalpy of homolysis (eV) |
| --- | --- | --- |
| N-O | CC([O])=O + [NH]CC(=O)O | 2.419 |
| C-N | CC(=O)O[NH] + [CH2]C(=O)O | 3.034 |
| C-C | [CH2]NOC(C)=O + O=[C]O | 3.792 |
| C-H | CC(=O)ON[CH]C(=O)O + [H] | 3.794 |
| N-H | CC(=O)O[N]CC(=O)O + [H] | 3.890 |
| C-C | [CH3] + O=[C]ONCC(=O)O | 4.088 |
| C-H | [CH2]C(=O)ONCC(=O)O + [H] | 4.276 |
| C-O | CC(=O)ONC[C]=O + [OH] | 4.728 |
| O-H | CC(=O)ONCC([O])=O + [H] | 4.793 |

CC(C)NCC(=O)O:

| bond | radicals formed | enthalpy of homolysis (eV) |
| --- | --- | --- |
| C-N | CC(C)[NH] + [CH2]C(=O)O | 3.453 |
| C-H | CC(C)N[CH]C(=O)O + [H] | 3.457 |
| C-N | C[CH]C + [NH]CC(=O)O | 3.611 |
| C-C | [CH3] + C[CH]NCC(=O)O | 3.624 |
| C-C | [CH2]NC(C)C + O=[C]O | 3.696 |
| C-H | C[C](C)NCC(=O)O + [H] | 3.985 |
| N-H | CC(C)[N]CC(=O)O + [H] | 4.145 |
| C-H | [CH2]C(C)NCC(=O)O + [H] | 4.450 |
| C-O | CC(C)NC[C]=O + [OH] | 4.721 |

CCNCC(=O)O:

| bond | radicals formed | enthalpy of homolysis (eV) |
| --- | --- | --- |
| C-H | CCN[CH]C(=O)O + [H] | 3.420 |
| C-N | CC[NH] + [CH2]C(=O)O | 3.421 |
| C-C | [CH3] + [CH2]NCC(=O)O | 3.596 |
| C-N | [CH2]C + [NH]CC(=O)O | 3.597 |
| C-C | [CH2]NCC + O=[C]O | 3.695 |
| C-H | C[CH]NCC(=O)O + [H] | 4.019 |
| N-H | CC[N]CC(=O)O + [H] | 4.162 |
| C-H | [CH2]CNCC(=O)O + [H] | 4.413 |
| C-O | CCNC[C]=O + [OH] | 4.704 |

COC(=O)NCC(=O)O:

| bond | radicals formed | enthalpy of homolysis (eV) |
| --- | --- | --- |
| C-H | COC(=O)N[CH]C(=O)O + [H] | 3.618 |
| C-C | [CH2]NC(=O)OC + O=[C]O | 3.732 |
| C-O | [CH3] + [O]C(=O)NCC(=O)O | 3.824 |
| C-N | COC([NH])=O + [CH2]C(=O)O | 3.978 |
| C-H | [CH2]OC(=O)NCC(=O)O + [H] | 4.302 |
| C-O | C[O] + O=[C]NCC(=O)O | 4.329 |
| C-N | CO[C]=O + [NH]CC(=O)O | 4.404 |
| N-H | COC(=O)[N]CC(=O)O + [H] | 4.744 |
| C-O | COC(=O)NC[C]=O + [OH] | 4.768 |
| O-H | COC(=O)NCC([O])=O + [H] | 4.816 |

COCNCC(=O)O:

| bond | radicals formed | enthalpy of homolysis (eV) |
| --- | --- | --- |
| C-H | COCN[CH]C(=O)O + [H] | 3.476 |
| C-N | COC[NH] + [CH2]C(=O)O | 3.493 |
| C-O | C[O] + [CH2]NCC(=O)O | 3.600 |
| C-O | [CH3] + [O]CNCC(=O)O | 3.638 |
| C-N | [CH2]OC + [NH]CC(=O)O | 3.665 |
| C-C | [CH2]NCOC + O=[C]O | 3.757 |
| C-H | CO[CH]NCC(=O)O + [H] | 4.086 |
| C-H | [CH2]OCNCC(=O)O + [H] | 4.165 |
| N-H | COC[N]CC(=O)O + [H] | 4.302 |
| C-O | COCNC[C]=O + [OH] | 4.710 |